A distorted molecule: calculated positions (Å), displacements from the relaxed shape (Å), forces (eV/Å, ±0.009) and work on the way back, half of force times distance (eV); atoms in the order of the SMILES, hydrogens last

## O=CN(CCc1ccccc1)CC1CC1

atom x y z dx dy dz Fx Fy Fz work
O1 -3.051 1.638 -1.592 0.008 -0.004 -0.014 1.476 -1.487 -1.208 -0.017
C2 -2.192 0.729 -1.833 0.025 -0.059 -0.041 -4.491 4.851 -0.051 0.198
N3 -1.623 0.139 -0.860 -0.071 0.034 -0.027 3.629 -3.403 2.557 0.221
C4 -1.799 0.485 0.571 0.041 0.065 0.014 -3.493 -2.917 -0.804 0.172
C5 -1.178 1.701 1.076 -0.033 0.000 0.045 1.509 0.635 -5.752 0.154
C6 0.275 1.538 0.808 -0.069 -0.089 -0.041 3.086 2.304 0.988 0.229
C7 1.143 0.955 1.734 0.005 0.052 -0.005 -1.752 -1.926 0.165 0.055
C8 2.496 0.730 1.432 -0.005 -0.015 -0.083 1.037 0.456 1.340 0.062
C9 3.177 1.331 0.383 0.085 0.016 -0.009 -7.415 0.884 0.219 0.309
C10 2.281 2.067 -0.487 -0.034 0.015 0.008 5.619 -0.075 -1.025 0.100
C11 0.990 2.239 -0.220 0.040 0.033 0.045 -4.306 -0.400 -1.349 0.123
C12 -0.579 -0.870 -1.200 -0.062 -0.015 -0.024 1.815 1.959 -1.024 0.059
C13 -0.788 -2.257 -0.790 0.028 -0.002 -0.077 -0.477 -1.169 1.843 0.076
C14 -0.281 -2.709 0.596 0.022 0.015 -0.025 -0.750 0.446 1.359 0.022
C15 0.356 -3.234 -0.611 0.031 -0.004 0.035 1.003 1.543 -0.886 0.003
H16 -1.915 0.465 -2.832 0.007 -0.026 -0.022 0.183 -0.383 -0.695 -0.013
H17 -1.580 -0.423 1.131 -0.052 0.007 -0.029 0.908 0.039 -0.035 0.023
H18 -2.891 0.455 0.714 0.028 -0.087 0.056 0.110 0.754 -0.141 0.035
H19 -1.576 2.527 0.455 -0.022 -0.013 -0.015 0.222 -0.192 0.394 0.004
H20 -1.401 1.877 2.017 -0.008 0.027 -0.067 -0.916 0.628 4.583 0.141
H21 0.622 0.411 2.595 -0.060 -0.045 -0.020 1.196 0.824 -0.948 0.045
H22 3.089 0.227 2.184 -0.012 0.046 -0.031 -0.044 -0.325 0.026 0.008
H23 4.128 1.182 0.189 -0.023 -0.013 -0.025 4.430 -0.576 -0.870 0.036
H24 2.849 2.511 -1.386 0.082 0.004 -0.022 -1.571 -0.399 1.293 0.079
H25 0.362 2.708 -1.019 0.017 -0.067 -0.060 0.571 -0.029 0.890 0.021
H26 -0.389 -0.789 -2.325 0.027 0.047 -0.062 -0.351 -0.097 1.446 0.052
H27 0.353 -0.503 -0.700 -0.088 0.031 0.058 -0.458 -0.328 -0.556 0.001
H28 -1.751 -2.671 -1.004 0.022 -0.023 0.027 -0.313 -0.273 -0.389 0.006
H29 -0.934 -3.326 1.246 -0.018 0.077 0.053 0.464 0.135 -0.932 0.024
H30 0.270 -2.021 1.225 -0.002 -0.001 0.019 0.064 0.303 -0.353 0.004
H31 1.348 -2.870 -0.940 0.040 -0.014 -0.044 -0.652 -0.212 0.555 0.024
H32 0.186 -4.234 -0.823 0.048 0.017 0.115 -0.336 -1.571 -0.638 0.058

Sum of the work: 2.314 eV. Energy above the relaxed shape: 2.254 eV